Electron affinities of radicals (computed, gas phase, 298.15 K, ±0.5 kcal/mol):

| radical | anion | electron affinity (kcal/mol) |
| --- | --- | --- |
| C[N]c1ccc(C)cc1 | C[N-]c1ccc(C)cc1 | 34.5 |
| C[N]c1ccc(F)[nH]1 | C[N-]c1ccc(F)[nH]1 | 24.6 |
| CNC1=CC=C(F)[N]1 | CNc1ccc(F)[n-]1 | 35.7 |
| C[N]c1ccc(O)cc1 | C[N-]c1ccc(O)cc1 | 31.7 |
| CNc1ccc([O])cc1 | CNc1ccc([O-])cc1 | 39.5 |